**Computed geometry (isolated molecules, Å, at the energy minimum)**

25
C8H16S
H -2.433 -0.200 0.150
C -0.440 1.650 0.683
H 1.302 1.461 -0.562
H 0.059 -1.587 1.249
S -2.659 1.770 2.350
H 2.751 0.301 -1.806
C 1.433 -1.274 -1.086
C -1.757 -0.466 0.969
C 0.269 -0.443 -0.553
H 3.003 -1.257 -2.578
C 0.731 0.842 0.130
C -0.578 -1.262 0.419
C 2.243 -0.587 -2.178
H 2.088 -1.536 -0.249
H 1.599 -0.282 -3.003
H 1.409 0.576 0.950
C -1.284 0.818 1.639
H -1.077 1.981 -0.144
H -0.085 2.548 1.189
H 1.036 -2.216 -1.472
H -3.290 1.993 1.191
H -2.334 -1.061 1.677
H -0.368 -0.163 -1.403
H -0.680 0.560 2.514
H -0.938 -2.167 -0.074

Structure: CC[C@H]1CC[C@H](S)CC1